Enthalpies of homolysis, calculated (gas phase, 298.15 K, ±0.5 kcal/mol)

C=C(C=COC(C)=O)c1ccccc1

bond: radicals formed; enthalpy of homolysis (kcal/mol)
C-O: C=C(C=C[O])c1ccccc1 + C[C]=O (acetyl radical); 67.3
C-C: C=C(C=CO[C]=O)c1ccccc1 + [CH3] (methyl radical); 94.6
C-H: [CH2]C(=O)OC=CC(=C)c1ccccc1 + [H] (hydrogen atom); 97.6
C-O: [CH]=CC(=C)c1ccccc1 + CC([O])=O; 100.2
C-H: C=C([C]=COC(C)=O)c1ccccc1 + [H] (hydrogen atom); 104.3
C-C: C=[C]C=COC(C)=O + [c]1ccccc1 (phenyl radical); 104.9
C-C: C=[C]c1ccccc1 + [CH]=COC(C)=O; 109.1
C-H: C=C(C=[C]OC(C)=O)c1ccccc1 + [H] (hydrogen atom); 111.6
C-H: C=C(C=COC(C)=O)c1[c]cccc1 + [H] (hydrogen atom); 112.0
C-H: C=C(C=COC(C)=O)c1c[c]ccc1 + [H] (hydrogen atom); 112.1
C-H: C=C(C=COC(C)=O)c1cc[c]cc1 + [H] (hydrogen atom); 112.3
C-H: [CH]=C(C=COC(C)=O)c1ccccc1 + [H] (hydrogen atom); 112.4

C=C(C=COC)C1CO1

C-O: C=C(C=C[O])C1CO1 + [CH3] (methyl radical); 55.3
C-H: C=C(C=COC)[C]1CO1 + [H] (hydrogen atom); 95.8
C-H: [CH2]OC=CC(=C)C1CO1 + [H] (hydrogen atom); 98.4
C-C: C=[C]C=COC + [CH]1CO1; 99.7
C-O: [CH]=CC(=C)C1CO1 + C[O] (methoxy radical); 100.4
C-H: C=C([C]=COC)C1CO1 + [H] (hydrogen atom); 104.0
C-H: C=C(C=COC)C1[CH]O1 + [H] (hydrogen atom); 104.7
C-H: C=C(C=[C]OC)C1CO1 + [H] (hydrogen atom); 109.0
C-H: [CH]=C(C=COC)C1CO1 + [H] (hydrogen atom); 113.2
C-C: C=[C]C1CO1 + [CH]=COC; 115.0

C=C(C=COC)OC(F)(F)F

C-O: C=C(C=C[O])OC(F)(F)F + [CH3] (methyl radical); 58.0
C-O: C=C([O])C=COC + F[C](F)F; 77.7
C-H: [CH2]OC=CC(=C)OC(F)(F)F + [H] (hydrogen atom); 98.7
C-O: C=[C]C=COC + [O]C(F)(F)F; 102.4
C-O: [CH]=CC(=C)OC(F)(F)F + C[O] (methoxy radical); 102.6
C-H: C=C([C]=COC)OC(F)(F)F + [H] (hydrogen atom); 105.7
C-H: C=C(C=[C]OC)OC(F)(F)F + [H] (hydrogen atom); 110.8
C-H: [CH]=C(C=COC)OC(F)(F)F + [H] (hydrogen atom); 114.7
C-C: C=[C]OC(F)(F)F + [CH]=COC; 118.4
C-F: C=C(C=COC)O[C](F)F + [F] (fluorine atom); 126.9

C=C(C=CP(C)C)C(F)(F)F

C-P: C=C(C=C[P]C)C(F)(F)F + [CH3] (methyl radical); 68.4
C-P: [CH]=CC(=C)C(F)(F)F + C[P]C; 85.9
C-C: C=[C]C=CP(C)C + F[C](F)F; 97.2
C-H: [CH2]P(C)C=CC(=C)C(F)(F)F + [H] (hydrogen atom); 98.0
C-H: C=C([C]=CP(C)C)C(F)(F)F + [H] (hydrogen atom); 100.5
C-H: C=C(C=[C]P(C)C)C(F)(F)F + [H] (hydrogen atom); 102.2
C-H: [CH]=C(C=CP(C)C)C(F)(F)F + [H] (hydrogen atom); 113.7
C-C: C=[C]C(F)(F)F + [CH]=CP(C)C; 116.0
C-F: C=C(C=CP(C)C)[C](F)F + [F] (fluorine atom); 118.7